# Computed vibrations of CO/C=C/C=C\C=C/Oc1ccccc1, C13H14O2 (gas phase, harmonic)

Frequencies (harmonic, cm-1): 19, 34, 38, 71, 84, 131, 160, 170, 244, 264, 269, 299, 348, 394, 420, 430, 490, 522, 565, 603, 622, 636, 703, 735, 768, 771, 803, 839, 840, 860, 911, 930, 952, 981, 983, 998, 999, 1002, 1019, 1045, 1095, 1103, 1170, 1172, 1184, 1187, 1209, 1245, 1256, 1269, 1289, 1311, 1324, 1353, 1363, 1390, 1468, 1482, 1491, 1503, 1516, 1530, 1624, 1640, 1649, 1687, 1698, 3022, 3090, 3153, 3162, 3177, 3185, 3192, 3193, 3194, 3201, 3205, 3209, 3212, 3215
Zero-point energy: 625.5 kJ/mol
Entropy at 298.15 K (vibrations below 60 cm^-1 counted as 60): 505.6 J/(mol K)
Rotational constants (GHz): 2.556, 0.158, 0.152